# Computed electron affinities of radicals (isolated molecules, 298.15 K, from a machine-learned potential, ±0.6 kcal/mol)

radical: anion | electron affinity (kcal/mol)
- [CH2]C(=O)NC1CCC(=O)C(CN)C1: [CH2-]C(=O)NC1CCC(=O)C(CN)C1 | 41.7
- CC(=O)[N]C1CCC(=O)C(CN)C1: CC(=O)[N-]C1CCC(=O)C(CN)C1 | 71.2
- CC(=O)NC1C[CH]C(=O)C(CN)C1: CC(=O)NC1C[CH-]C(=O)C(CN)C1 | 41.6
- CC(=O)NC1CCC(=O)[C](CN)C1: CC(=O)NC1CCC(=O)[C-](CN)C1 | 46.0
- O=C([CH]O)C=CCCc1ccccc1: O=C(C=CCCc1ccccc1)[CH-]O | 42.2
- [O]CC(=O)C=CCCc1ccccc1: O=C(C=CCCc1ccccc1)C[O-] | 58.5